Isomers (computed, gas phase, 298.15 K, machine-learned potential, ±0.2 kcal/mol)

**C7H11NO2S**

isomer: relative enthalpy (kcal/mol)
C=C[C@H](NC(C)=O)S/C=C\O: 0.0
C=C[C@H](NC(C)=O)S/C=C/O: 4.2

**C10H17NO2**

CC(=O)N[C@]1(C)CC[C@@H]2CCO[C@@H]21: 0.0
CC(=O)N[C@]1(C)CC[C@H]2CCO[C@H]21: 1.8
CC(=O)N[C@]1(C)CC[C@H]2CCO[C@@H]21: 11.7
CC(=O)N[C@]1(C)CC[C@@H]2CCO[C@H]21: 13.1